**Calculated acidities (gas phase, 298.15 K, from a machine-learned potential, ±1.8 kJ/mol)**

**O=[N+]([O-])CNC[N+](=O)[O-]**

ion formed: atom, deprotonation enthalpy (kJ/mol)
- O=[N+]([O-])[CH-]NC[N+](=O)[O-]: C, 1440.8
- O=[N+]([O-])C[N-]C[N+](=O)[O-]: N, 1442.9

**OCCNCC(F)(F)F**

- [O-]CCNCC(F)(F)F: O, 1528.8
- OCC[N-]CC(F)(F)F: N, 1538.0

**OCCNCC1CC1**

- [O-]CCNCC1CC1: O, 1556.8
- OCC[N-]CC1CC1: N, 1581.2

**OCCNCF**

- [O-]CCNCF: O, 1544.9

**OCCNCO**

- [O-]CCNCO: O, 1483.3
- [O-]CNCCO: O, 1498.8
- OCC[N-]CO: N, 1548.2

**OCCNCS**

- OCCNC[S-]: S, 1432.4
- [O-]CCNCS: O, 1548.2

**OCNCC1CC1**

- [O-]CNCC1CC1: O, 1553.9
- OC[N-]CC1CC1: N, 1584.2